# Tautomers (calculated, isolated molecules, 298.15 K, ±0.5 kcal/mol)

tautomer A: tautomer B | ΔH (A to B) (kcal/mol) | ΔG (A to B) (kcal/mol) | B at equilibrium (%)
NCN1CCC(CO)C=C1O: NCN1CCC(CO)CC1=O | -20.7 | -21.9 | >99
CC(O)=C1CCN(N(C)C)C1: CC(=O)C1CCN(N(C)C)C1 | -9.6 | -9.8 | >99
C=C(O)C1CCN(N(C)C)C1: CC(=O)C1CCN(N(C)C)C1 | -8.3 | -9.5 | >99
C=C(O)COC(C)=O: CC(=O)COC(C)=O | -9.7 | -10.8 | >99
C=C(O)OC=C(C)O: CC(=O)COC(C)=O | -34.4 | -35.4 | >99
C=C(O)COC(=C)O: CC(=O)COC(C)=O | -38.0 | -39.0 | >99
CC(=O)OC=C(C)O: CC(=O)COC(C)=O | -8.9 | -9.1 | >99
CCCC(O)=Cc1ccc(C#N)cc1: CCCC(=O)Cc1ccc(C#N)cc1 | -7.5 | -7.7 | >99
CCC=C(O)Cc1ccc(C#N)cc1: CCCC(=O)Cc1ccc(C#N)cc1 | -10.6 | -10.4 | >99
NCCN=C(O)OCCO: NCCNC(=O)OCCO | -16.2 | -17.2 | >99
COC1=CC(=S)CC(C(C)C)=C1: COc1cc(S)cc(C(C)C)c1 | -18.2 | -18.5 | >99
COC1=CC(=S)C=C(C(C)C)C1: COc1cc(S)cc(C(C)C)c1 | -15.3 | -15.8 | >99
COC1=CC(=C(C)C)CC(=S)C1: COc1cc(S)cc(C(C)C)c1 | -26.7 | -26.4 | >99
COC1=CC(=C(C)C)CC(S)=C1: COc1cc(S)cc(C(C)C)c1 | -25.6 | -24.3 | >99
C=C(O)Oc1ccc2cc(Cl)oc2c1: CC(=O)Oc1ccc2cc(Cl)oc2c1 | -24.3 | -24.8 | >99
N=C(O)c1ccc([N+](=O)[O-])cn1: NC(=O)c1ccc([N+](=O)[O-])cn1 | -11.9 | -12.4 | >99
C=C(O)NC=CCS(C)(=O)=O: CC(=O)NC=CCS(C)(=O)=O | -24.2 | -24.8 | >99
CC(=O)N=CCCS(C)(=O)=O: CC(=O)NC=CCS(C)(=O)=O | -10.6 | -10.6 | >99
CC(O)=NC=CCS(C)(=O)=O: CC(=O)NC=CCS(C)(=O)=O | -13.5 | -13.2 | >99
C=C(O)N=CCCS(C)(=O)=O: CC(=O)NC=CCS(C)(=O)=O | -25.5 | -25.7 | >99
NC(O)=COC(O)C(O)C=O: NC(=O)COC(=O)C(O)CO | -42.4 | -41.3 | >99
NC(O)=COC(O)C(=O)CO: NC(=O)COC(=O)C(O)CO | -40.1 | -39.1 | >99
NC(O)=COC(O)C(O)=CO: NC(=O)COC(=O)C(O)CO | -49.0 | -48.3 | >99
N=C(O)COC(O)C(O)=CO: NC(=O)COC(=O)C(O)CO | -38.2 | -37.4 | >99
CC(O)=COc1cccc(C=O)c1: CC(=O)COc1cccc(C=O)c1 | -7.0 | -7.2 | >99
C=C(O)COc1cccc(C=O)c1: CC(=O)COc1cccc(C=O)c1 | -10.9 | -11.2 | >99